Calculated conformers (gas phase, atoms numbered as in the SMILES, hydrogens last, ±0.004 eV)

CCc1cc(C(=O)O)on1

conformer,shape,energy above the lowest (eV)
1,C1-C2-C3-C4 -63°; C4-C5-C6-O7 0°; C5-C6-O8-H17 180°,0.000
2,C1-C2-C3-C4 -63°; C4-C5-C6-O7 179°; C5-C6-O8-H17 180°,0.017
3,C1-C2-C3-C4 65°; C4-C5-C6-O7 0°; C5-C6-O8-H17 0°,0.058
4,C1-C2-C3-C4 64°; C4-C5-C6-O7 -169°; C5-C6-O8-H17 6°,0.273

O=C(CCl)Nc1cccc(C2CC2)c1

conformer,shape,energy above the lowest (eV)
1,O1-C2-C3-Cl4 -178°; O1-C2-N5-C6 0°; C2-N5-C6-C7 -176°; C9-C10-C11-C12 145°,0.000
2,O1-C2-C3-Cl4 -178°; O1-C2-N5-C6 -1°; C2-N5-C6-C7 -175°; C9-C10-C11-C12 35°,0.016
3,O1-C2-C3-Cl4 179°; O1-C2-N5-C6 1°; C2-N5-C6-C7 -5°; C9-C10-C11-C12 -35°,0.021
4,O1-C2-C3-Cl4 -179°; O1-C2-N5-C6 0°; C2-N5-C6-C7 4°; C9-C10-C11-C12 -143°,0.025
5,O1-C2-C3-Cl4 178°; O1-C2-N5-C6 1°; C2-N5-C6-C7 -4°; C9-C10-C11-C12 -56°,0.062

C=CNCC(=O)O

conformer,shape,energy above the lowest (eV)
1,C1-C2-N3-C4 -13°; C2-N3-C4-C5 -165°; N3-C4-C5-O6 11°; C4-C5-O7-H14 -178°,0.000
2,C1-C2-N3-C4 14°; C2-N3-C4-C5 68°; N3-C4-C5-O6 25°; C4-C5-O7-H14 -177°,0.052
3,C1-C2-N3-C4 17°; C2-N3-C4-C5 -85°; N3-C4-C5-O6 164°; C4-C5-O7-H14 5°,0.076
4,C1-C2-N3-C4 -12°; C2-N3-C4-C5 -173°; N3-C4-C5-O6 -157°; C4-C5-O7-H14 178°,0.095
5,C1-C2-N3-C4 -149°; C2-N3-C4-C5 168°; N3-C4-C5-O6 -15°; C4-C5-O7-H14 177°,0.116

NC(=O)C#Cc1c(S(N)(=O)=O)nc(Br)c2c1[C@H]([N+](=O)[O-])CO2

conformer,shape,energy above the lowest (eV)
1,H23-N1-C2-O3 179°; C6-C7-S8-N9 160°; C7-S8-N9-H25 -71°; C16-C17-N18-O19 8°; hydrogen bond N1-H···O11 2.29 Å,0.000
2,H23-N1-C2-O3 -178°; C6-C7-S8-N9 137°; C7-S8-N9-H25 -130°; C16-C17-N18-O19 9°,0.099
3,H23-N1-C2-O3 -178°; C6-C7-S8-N9 -56°; C7-S8-N9-H25 107°; C16-C17-N18-O19 -66°,0.120

OCOO

conformer,shape,energy above the lowest (eV)
1,H5-O1-C2-O3 71°; O1-C2-O3-O4 69°; C2-O3-O4-H8 -73°,0.000
2,H5-O1-C2-O3 69°; O1-C2-O3-O4 -69°; C2-O3-O4-H8 -119°,0.034
3,H5-O1-C2-O3 69°; O1-C2-O3-O4 -173°; C2-O3-O4-H8 -115°,0.158

N#Cc1ccc([SiH2]OC[C@H]2CO2)cc1

conformer,shape,energy above the lowest (eV)
1,C5-C6-Si7-O8 -103°; C6-Si7-O8-C9 45°; Si7-O8-C9-C10 70°; O8-C9-C10-C11 -144°,0.000
2,C5-C6-Si7-O8 -153°; C6-Si7-O8-C9 57°; Si7-O8-C9-C10 -140°; O8-C9-C10-C11 -18°,0.017
3,C5-C6-Si7-O8 -83°; C6-Si7-O8-C9 -91°; Si7-O8-C9-C10 72°; O8-C9-C10-C11 -150°,0.024
4,C5-C6-Si7-O8 -108°; C6-Si7-O8-C9 -106°; Si7-O8-C9-C10 87°; O8-C9-C10-C11 -149°,0.024
5,C5-C6-Si7-O8 64°; C6-Si7-O8-C9 -110°; Si7-O8-C9-C10 93°; O8-C9-C10-C11 -148°,0.025